Reaction enthalpies from bond strengths (calculated, isolated molecules, 298.15 K, bond dissociation enthalpies in kJ/mol, ±2 kJ/mol)

CCCC(=O)C(N)=O + hydrogen fluoride, F → NC(=O)C(=O)F + propane, CCC; broken C-C in CCCC(=O)C(N)=O 374, F-H in hydrogen fluoride, F 570; formed C-F in NC(=O)C(=O)F 502, C-H in propane, CCC 424; ΔH 944 - 926 = 18 kJ/mol